## Enthalpies of isomers (calculated, gas phase, 298.15 K)

### C9H14F2 (±0.2 kcal/mol)

| isomer | relative enthalpy (kcal/mol) |
| --- | --- |
| CC[C@@H]1CCC=C[C@H]1C(F)F | 0.0 |
| CC[C@@H]1CCC=C[C@@H]1C(F)F | 1.5 |

### C17H27NO4S (±1 kcal/mol)

| isomer | relative enthalpy (kcal/mol) |
| --- | --- |
| CS(=O)(=O)[C@@H]1CC[C@@H](/C=N\OC(=O)C2C[C@@H]3CCCC[C@H]3C2)C1 | 0.0 |
| C#C[C@@H]1C[C@@H]2CCO[C@@H]2[C@@H](C[C@]2(O)CCC[C@@H]2C)[C@H]1S(N)(=O)=O | 12.3 |

### C3H4ClNO2S (±0.18 kcal/mol)

| isomer | relative enthalpy (kcal/mol) |
| --- | --- |
| O=C(CCl)O/N=C\S | 0.0 |
| O=C(CCl)O/N=C/S | 3.1 |

### C15H13FN2 (±0.8 kcal/mol)

| isomer | relative enthalpy (kcal/mol) |
| --- | --- |
| N#Cc1ccc([C@@H](F)Cc2ccc(N)cc2)cc1 | 0.0 |
| N#C[C@@H](Cc1ccc(N)cc1)c1ccc(F)cc1 | 2.4 |
| Nc1ccc(/C=C/C=N/c2ccc(F)cc2)cc1 | 16.7 |

### C10H10BrClF4O (±0.3 kcal/mol)

| isomer | relative enthalpy (kcal/mol) |
| --- | --- |
| C#C[C@@H]1[C@@H](OC)C[C@@H](C(F)(F)F)[C@@H](Cl)[C@@]1(F)Br | 0.0 |
| C#C[C@@H]1[C@@H](OC)C[C@H](C(F)(F)F)[C@@H](Cl)[C@@]1(F)Br | 1.1 |
| C#C[C@@H]1[C@@H](OC)C[C@@H](C(F)(F)F)[C@H](Cl)[C@]1(F)Br | 1.3 |
| C#C[C@@H]1[C@@H](OC)C[C@@H](C(F)(F)F)[C@H](Cl)[C@@]1(F)Br | 1.9 |

### C9H10 (±0.19 kcal/mol)

| isomer | relative enthalpy (kcal/mol) |
| --- | --- |
| C#C[C@@H]1C[C@@H]1/C=C/C=C | 0.0 |
| C#C[C@@H]1C[C@H]1/C=C/C=C | 0.7 |
| C#C[C@@H]1C[C@H]1/C=C\C=C | 1.0 |
| C#C[C@@H]1C[C@@H]1/C=C\C=C | 1.4 |